Reaction energies, computed (gas phase, 298.15 K, machine-learned potential, ±0.04 eV):

reaction: type; ΔH (eV); Gibbs energy of reaction (eV)
NC(=O)c1c[nH]c2cc(C(F)(F)F)c(Cl)cc12 + Cl (hydrogen chloride) → NC(=O)c1c[nH]c2cc(C(F)(F)F)ccc12 + ClCl (chlorine): reverse of the chlorination of the aromatic ring; 1.105; 1.072
N (ammonia) + O=C(O)c1c[nH]c2cc(C(F)(F)F)ccc12 → NC(=O)c1c[nH]c2cc(C(F)(F)F)ccc12 + O (water): reverse of the hydrolysis of the C(=O)-N bond; 0.050; 0.047
NC(=O)c1c([N+](=O)[O-])[nH]c2cc(C(F)(F)F)ccc12 + O (water) → NC(=O)c1c[nH]c2cc(C(F)(F)F)ccc12 + O[N+](=O)[O-] (nitric acid): reverse of the nitration of the aromatic ring with nitric acid; 1.141; 1.064
NC(=O)c1c[nH]c2cc(C(F)(F)F)c([N+](=O)[O-])cc12 + O (water) → NC(=O)c1c[nH]c2cc(C(F)(F)F)ccc12 + O[N+](=O)[O-] (nitric acid): reverse of the nitration of the aromatic ring with nitric acid; 0.976; 0.897
NC(=O)c1c[nH]c2c(Cl)c(C(F)(F)F)ccc12 + Cl (hydrogen chloride) → NC(=O)c1c[nH]c2cc(C(F)(F)F)ccc12 + ClCl (chlorine): reverse of the chlorination of the aromatic ring; 1.162; 1.136
Cc1ccc2c(C(N)=O)c[nH]c2c1 + FC(F)F (fluoroform) → NC(=O)c1c[nH]c2cc(C(F)(F)F)ccc12 + C (methane): reverse of the exchange of groups with methane; -0.257; -0.146
Cc1c[nH]c2cc(C(F)(F)F)ccc12 + NC=O (formamide) → NC(=O)c1c[nH]c2cc(C(F)(F)F)ccc12 + C (methane): reverse of the exchange of groups with methane; -0.390; -0.258
CC(C)COC(=O)C(O)C(N)=O → NC(=O)C(O)C(=O)OCC1CC1 + [H][H] (hydrogen): reverse of the opening of the three-membered ring with hydrogen; 1.668; 1.324
CC1CC1 (methylcyclopropane) + COC(=O)C(O)C(N)=O → NC(=O)C(O)C(=O)OCC1CC1 + C (methane): reverse of the exchange of groups with methane; -0.250; -0.145
CC(N)=O (acetamide) + O=C(CO)OCC1CC1 → NC(=O)C(O)C(=O)OCC1CC1 + C (methane): reverse of the exchange of groups with methane; -0.210; -0.015
NC(=O)C(=O)C(=O)OCC1CC1 + [H][H] (hydrogen) → NC(=O)C(O)C(=O)OCC1CC1: reverse of the loss of hydrogen from the alcohol; -1.171; -0.751
NC(=O)C(O)C(=O)OCC1(Cl)CC1 + Cl (hydrogen chloride) → NC(=O)C(O)C(=O)OCC1CC1 + ClCl (chlorine): reverse of the chlorination of a saturated carbon; 1.254; 1.223
NC(=O)C(O)(Cl)C(=O)OCC1CC1 + Cl (hydrogen chloride) → NC(=O)C(O)C(=O)OCC1CC1 + ClCl (chlorine): reverse of the chlorination of a saturated carbon; 1.242; 1.210
CCCCOC(=O)C(O)C(N)=O → NC(=O)C(O)C(=O)OCC1CC1 + [H][H] (hydrogen): reverse of the opening of the three-membered ring with hydrogen; 1.536; 1.210
NC(=O)C(O)C(=O)O + OCC1CC1 (hydroxymethylcyclopropane) → NC(=O)C(O)C(=O)OCC1CC1 + O (water): reverse of the hydrolysis of the C(=O)-O bond; -0.023; 0.026
C#C (acetylene) + CC12CCCCC1NCC2 → C#CC12CCCCC1NCC2 + C (methane): reverse of the exchange of groups with methane; -0.320; -0.338
C#CC12CCCCC1NCC2Cl + Cl (hydrogen chloride) → C#CC12CCCCC1NCC2 + ClCl (chlorine): reverse of the chlorination of a saturated carbon; 1.282; 1.241
C#CC12CCNC1CCC(Cl)C2 + Cl (hydrogen chloride) → C#CC12CCCCC1NCC2 + ClCl (chlorine): reverse of the chlorination of a saturated carbon; 1.400; 1.378
C=CC12CCCCC1NCC2 → C#CC12CCCCC1NCC2 + [H][H] (hydrogen): reverse of the hydrogenation of the C#C bond to C=C; 1.686; 1.282
Sc1ccc(S)c(Cl)c1 + Cl (hydrogen chloride) → Sc1ccc(S)cc1 + ClCl (chlorine): reverse of the chlorination of the aromatic ring; 1.262; 1.234
O=[N+]([O-])c1cc(S)ccc1S + O (water) → Sc1ccc(S)cc1 + O[N+](=O)[O-] (nitric acid): reverse of the nitration of the aromatic ring with nitric acid; 1.163; 1.068
O=[N+]([O-])CC(c1cnno1)c1cccc2ccc([N+](=O)[O-])cc12 + O (water) → O=[N+]([O-])CC(c1cnno1)c1cccc2ccccc12 + O[N+](=O)[O-] (nitric acid): reverse of the nitration of the aromatic ring with nitric acid; 1.274; 1.205
Cc1cnno1 + O=[N+]([O-])CCc1cccc2ccccc12 → O=[N+]([O-])CC(c1cnno1)c1cccc2ccccc12 + C (methane): reverse of the exchange of groups with methane; 0.000; 0.132
Cc1cccc2ccccc12 (1-methylnaphthalene) + O=[N+]([O-])CCc1cnno1 → O=[N+]([O-])CC(c1cnno1)c1cccc2ccccc12 + C (methane): reverse of the exchange of groups with methane; -0.094; 0.040
O=[N+]([O-])CC(c1cnno1)c1ccc(Cl)c2ccccc12 + Cl (hydrogen chloride) → O=[N+]([O-])CC(c1cnno1)c1cccc2ccccc12 + ClCl (chlorine): reverse of the chlorination of the aromatic ring; 1.250; 1.218
O=[N+]([O-])C(Cl)C(c1cnno1)c1cccc2ccccc12 + Cl (hydrogen chloride) → O=[N+]([O-])CC(c1cnno1)c1cccc2ccccc12 + ClCl (chlorine): reverse of the chlorination of a saturated carbon; 1.021; 0.989
O=[N+]([O-])CC(Cl)(c1cnno1)c1cccc2ccccc12 + Cl (hydrogen chloride) → O=[N+]([O-])CC(c1cnno1)c1cccc2ccccc12 + ClCl (chlorine): reverse of the chlorination of a saturated carbon; 0.904; 0.846
O=[N+]([O-])CC(c1cnno1)c1ccc([N+](=O)[O-])c2ccccc12 + O (water) → O=[N+]([O-])CC(c1cnno1)c1cccc2ccccc12 + O[N+](=O)[O-] (nitric acid): reverse of the nitration of the aromatic ring with nitric acid; 1.097; 1.028
NCC(c1cnno1)c1cccc2ccccc12 + 2 O (water) → O=[N+]([O-])CC(c1cnno1)c1cccc2ccccc12 + 3 [H][H] (hydrogen): reverse of the reduction of the nitro group with hydrogen; 4.571; 4.422
CC(O)c1ccc([N+](=O)[O-])cc1 + CC=O (acetaldehyde) → O=CCC(O)c1ccc([N+](=O)[O-])cc1 + C (methane): reverse of the exchange of groups with methane; -0.156; -0.037
COC(O)CC(O)c1ccc([N+](=O)[O-])cc1 → O=CCC(O)c1ccc([N+](=O)[O-])cc1 + CO (methanol): reverse of the addition of methanol to the carbonyl group; 0.473; -0.094
O=CC=Cc1ccc([N+](=O)[O-])cc1 + O (water) → O=CCC(O)c1ccc([N+](=O)[O-])cc1: reverse of the loss of water; -0.305; 0.204
O=CCC(O)c1ccc([N+](=O)[O-])c(Cl)c1 + Cl (hydrogen chloride) → O=CCC(O)c1ccc([N+](=O)[O-])cc1 + ClCl (chlorine): reverse of the chlorination of the aromatic ring; 0.962; 0.935
O=CCC(O)c1ccc([N+](=O)[O-])c([N+](=O)[O-])c1 + O (water) → O=CCC(O)c1ccc([N+](=O)[O-])cc1 + O[N+](=O)[O-] (nitric acid): reverse of the nitration of the aromatic ring with nitric acid; 0.833; 0.761
Cc1ccc([N+](=O)[O-])cc1 + O=CCCO → O=CCC(O)c1ccc([N+](=O)[O-])cc1 + C (methane): reverse of the exchange of groups with methane; -0.219; -0.086
O=CCC(O)c1ccc([N+](=O)[O-])cc1Cl + Cl (hydrogen chloride) → O=CCC(O)c1ccc([N+](=O)[O-])cc1 + ClCl (chlorine): reverse of the chlorination of the aromatic ring; 1.243; 1.201
O=[N+]([O-])c1ccc(C(O)CC=NO)cc1 + O (water) → O=CCC(O)c1ccc([N+](=O)[O-])cc1 + NO (hydroxylamine): reverse of the oxime formation; 0.563; 0.494
CC(C)(C)C(Cl)NC(=O)c1cccc(Br)c1 + Cl (hydrogen chloride) → CC(C)(C)CNC(=O)c1cccc(Br)c1 + ClCl (chlorine): reverse of the chlorination of a saturated carbon; 1.330; 1.296
CC(C)(C)CNC(=O)c1cccc(Br)c1Cl + Cl (hydrogen chloride) → CC(C)(C)CNC(=O)c1cccc(Br)c1 + ClCl (chlorine): reverse of the chlorination of the aromatic ring; 1.081; 1.044
CC(C)(C)CN + O=C(O)c1cccc(Br)c1 → CC(C)(C)CNC(=O)c1cccc(Br)c1 + O (water): reverse of the hydrolysis of the C(=O)-N bond; -0.302; -0.212
CC(C)(CCl)CNC(=O)c1cccc(Br)c1 + Cl (hydrogen chloride) → CC(C)(C)CNC(=O)c1cccc(Br)c1 + ClCl (chlorine): reverse of the chlorination of a saturated carbon; 1.247; 1.198
CC(C)(C)C (neopentane) + CNC(=O)c1cccc(Br)c1 → CC(C)(C)CNC(=O)c1cccc(Br)c1 + C (methane): reverse of the exchange of groups with methane; -0.218; -0.132
CC(C)(C)CNC(=O)c1cccc(Cl)c1 + Br (hydrogen bromide) → CC(C)(C)CNC(=O)c1cccc(Br)c1 + Cl (hydrogen chloride): reverse of the exchange of bromine for chlorine; -0.048; -0.042
CC(C)(C)CNC(=O)c1cc(Cl)cc(Br)c1 + Cl (hydrogen chloride) → CC(C)(C)CNC(=O)c1cccc(Br)c1 + ClCl (chlorine): reverse of the chlorination of the aromatic ring; 1.229; 1.203
CC(C)(C)CNC(=O)c1cc(Br)cc([N+](=O)[O-])c1 + O (water) → CC(C)(C)CNC(=O)c1cccc(Br)c1 + O[N+](=O)[O-] (nitric acid): reverse of the nitration of the aromatic ring with nitric acid; 1.238; 1.166
C#C (acetylene) + Cc1ncc(N(NCC=NO)C(N)=O)nn1 → C#Cc1ncc(N(NCC=NO)C(N)=O)nn1 + C (methane): reverse of the exchange of groups with methane; -0.098; -0.089
C#Cc1ncc(N(NCC=NO)C(=O)O)nn1 + N (ammonia) → C#Cc1ncc(N(NCC=NO)C(N)=O)nn1 + O (water): reverse of the hydrolysis of the C(=O)-N bond; -0.166; -0.170
C#Cc1nnc(N(NCC=NO)C(N)=O)c([N+](=O)[O-])n1 + O (water) → C#Cc1ncc(N(NCC=NO)C(N)=O)nn1 + O[N+](=O)[O-] (nitric acid): reverse of the nitration of the aromatic ring with nitric acid; 0.903; 0.819
C=Cc1ncc(N(NCC=NO)C(N)=O)nn1 → C#Cc1ncc(N(NCC=NO)C(N)=O)nn1 + [H][H] (hydrogen): reverse of the hydrogenation of the C#C bond to C=C; 1.997; 1.618
C#Cc1ncc(NNCC=NO)nn1 + NC(=O)O → C#Cc1ncc(N(NCC=NO)C(N)=O)nn1 + O (water): reverse of the hydrolysis of the C(=O)-N bond; -0.187; -0.089
C#Cc1ncc(N(NC)C(N)=O)nn1 + CC=NO → C#Cc1ncc(N(NCC=NO)C(N)=O)nn1 + C (methane): reverse of the exchange of groups with methane; -0.121; 0.003
C#Cc1ncc(N(NCCNO)C(N)=O)nn1 → C#Cc1ncc(N(NCC=NO)C(N)=O)nn1 + [H][H] (hydrogen): reverse of the hydrogenation of the C=N bond; 0.843; 0.424
C#Cc1nnc(N(NCC=NO)C(N)=O)c(Cl)n1 + Cl (hydrogen chloride) → C#Cc1ncc(N(NCC=NO)C(N)=O)nn1 + ClCl (chlorine): reverse of the chlorination of the aromatic ring; 1.055; 1.032